Boat cut from table salt, Na13Cl13, computed

Root-mean-square spreads of the atoms along three axes (Å): as cut 4.4 × 3.6 × 1.2, relaxed 3.0 × 2.5 × 1.8

Energy released: 10.9 eV, ±2%

* * *

Octopus cut from germanium, Ge32H32, heated, 1.5 ps at each temperature

{"temperature (K)": "300", "bonds left from before heating": "100%", "pieces": "1", "outcome": "holds its shape"}
{"temperature (K)": "700", "bonds left from before heating": "100%", "pieces": "1", "outcome": "holds its shape"}
{"temperature (K)": "1100", "bonds left from before heating": "100%", "pieces": "1", "outcome": "holds its shape"}
{"temperature (K)": "1600", "bonds left from before heating": "100%", "pieces": "1", "outcome": "holds its shape"}
{"temperature (K)": "2200", "bonds left from before heating": "100%", "pieces": "1", "outcome": "holds its shape"}